# Enthalpies of isomers (calculated, gas phase, 298.15 K)

## C17H15N3O3 (±0.04 eV)

isomer: enthalpy above the lowest of these (eV)
- O=C(O)c1ccc(CCN(O)c2cccc3nccnc23)cc1: 1.230
- CC(=O)c1c(N)cc(C)c2ccc(C(=O)Cc3ncon3)cc12: 0.729
- CCOc1cccc2c(C(=O)Oc3nccnc3N)cccc12: 0.000

## C15H23N3O5 (±0.04 eV)

- CN[C@H](CO[C@]12CCCC[C@@H]1OCOC2)c1c[nH]cc1[N+](=O)[O-]: 2.793
- COc1cc(C)oc1CCOc1c(OC)n[nH]c1N(C)CCO: 2.298
- COc1oc(NC(=O)N[C@H]2C[C@H]3C[C@@H](C(C)C)OC[C@H]32)nc1O: 0.000
- COC(=O)[C@]1(NNCOc2cc(C(C)=O)co2)CCCCCN1: 1.173

## C6H8 (±0.007 eV)

- C#C[C@H]1C[C@@H]1C: 0.000
- C#C[C@H]1C[C@H]1C: 0.005

## C10H21NOSi (±0.02 eV)

- C[Si](C)(C)CC(=O)[C@H]1CCCNC1: 0.000
- CC(C)(C)[C@H]1C(=O)N[C@@H]1[Si](C)(C)C: 0.085
- CC(C)(C)[C@]12N[C@H]1[C@H]([Si](C)(C)C)O2: 2.063

## C11H20O (±0.01 eV)

- COC[C@H]1CCC=C[C@H]1C(C)C: 0.041
- COC[C@H]1CCC=C[C@@H]1C(C)C: 0.000

## C16H26N4O3 (±0.014 eV)

- Cc1cc(CC(O)O)n(/C=N/[C@H]2CCC[C@@H]3CNC[C@H](O)[C@@H]32)n1: 0.317
- Cc1cc(CC(O)O)n(/C=N/[C@H]2CCC[C@@H]3CNC[C@@H](O)[C@@H]32)n1: 0.078
- Cc1cc(CC(O)O)n(/C=N/[C@H]2CCC[C@H]3CNC[C@@H](O)[C@@H]32)n1: 0.000
- Cc1cc(CC(O)O)n(/C=N/[C@H]2CCC[C@H]3CNC[C@H](O)[C@@H]32)n1: 0.113